Calculated proton affinities of C=CCNS(=O)(=O)CC=O (isolated molecules, 298.15 K, ±2 kJ/mol):

ion formed	atom	proton affinity (kJ/mol)
C=CCNS(=O)(=[OH+])CC=O	O	819.5